**Computed effects of one substituent (gas phase, 298.15 K, ±2 kJ/mol)**

Bond dissociation enthalpy:

{"substituent": "methylsulfonyl", "molecule": "CSCC(=O)CS(C)(=O)=O", "product": "CS[CH]C(=O)CS(C)(=O)=O + [H]", "bond_dissociation_enthalpy_kj_per_mol": 350}
{"substituent": "dimethylphosphino", "molecule": "CSCC(=O)CP(C)C", "product": "CS[CH]C(=O)CP(C)C + [H]", "bond_dissociation_enthalpy_kj_per_mol": 357}
{"substituent": "benzyl", "molecule": "CSCC(=O)CCc1ccccc1", "product": "CS[CH]C(=O)CCc1ccccc1 + [H]", "bond_dissociation_enthalpy_kj_per_mol": 361}
{"substituent": "amino", "molecule": "CSCC(=O)CN", "product": "CS[CH]C(=O)CN + [H]", "bond_dissociation_enthalpy_kj_per_mol": 356}
{"substituent": "methoxy", "molecule": "COCC(=O)CSC", "product": "COCC(=O)[CH]SC + [H]", "bond_dissociation_enthalpy_kj_per_mol": 350}
{"substituent": "nitro", "molecule": "CSCC(=O)C[N+](=O)[O-]", "product": "CS[CH]C(=O)C[N+](=O)[O-] + [H]", "bond_dissociation_enthalpy_kj_per_mol": 345}
{"substituent": "carboxy", "molecule": "CSCC(=O)CC(=O)O", "product": "CS[CH]C(=O)CC(=O)O + [H]", "bond_dissociation_enthalpy_kj_per_mol": 356}
{"substituent": "trifluoromethyl", "molecule": "CSCC(=O)CC(F)(F)F", "product": "CS[CH]C(=O)CC(F)(F)F + [H]", "bond_dissociation_enthalpy_kj_per_mol": 355}
{"substituent": "vinyl", "molecule": "C=CCC(=O)CSC", "product": "C=CCC(=O)[CH]SC + [H]", "bond_dissociation_enthalpy_kj_per_mol": 353}
{"substituent": "isopropyl", "molecule": "CSCC(=O)CC(C)C", "product": "CS[CH]C(=O)CC(C)C + [H]", "bond_dissociation_enthalpy_kj_per_mol": 358}
{"substituent": "formyl", "molecule": "CSCC(=O)CC=O", "product": "CS[CH]C(=O)CC=O + [H]", "bond_dissociation_enthalpy_kj_per_mol": 355}
{"substituent": "bromo", "molecule": "CSCC(=O)CBr", "product": "CS[CH]C(=O)CBr + [H]", "bond_dissociation_enthalpy_kj_per_mol": 352}
{"substituent": "fluoro", "molecule": "CSCC(=O)CF", "product": "CS[CH]C(=O)CF + [H]", "bond_dissociation_enthalpy_kj_per_mol": 347}
{"substituent": "dimethoxyphosphoryloxy", "molecule": "COP(=O)(OC)OCC(=O)CSC", "product": "COP(=O)(OC)OCC(=O)[CH]SC + [H]", "bond_dissociation_enthalpy_kj_per_mol": 352}
{"substituent": "methyl", "molecule": "CCC(=O)CSC", "product": "CCC(=O)[CH]SC + [H]", "bond_dissociation_enthalpy_kj_per_mol": 356}
{"substituent": "dimethylamino", "molecule": "CSCC(=O)CN(C)C", "product": "CS[CH]C(=O)CN(C)C + [H]", "bond_dissociation_enthalpy_kj_per_mol": 360}
{"substituent": "cyano", "molecule": "CSCC(=O)CC#N", "product": "CS[CH]C(=O)CC#N + [H]", "bond_dissociation_enthalpy_kj_per_mol": 347}
{"substituent": "phenyl", "molecule": "CSCC(=O)Cc1ccccc1", "product": "CS[CH]C(=O)Cc1ccccc1 + [H]", "bond_dissociation_enthalpy_kj_per_mol": 355}
{"substituent": "dimethoxyphosphoryl", "molecule": "COP(=O)(CC(=O)CSC)OC", "product": "COP(=O)(CC(=O)[CH]SC)OC + [H]", "bond_dissociation_enthalpy_kj_per_mol": 354}
{"substituent": "acetoxy", "molecule": "CSCC(=O)COC(C)=O", "product": "CS[CH]C(=O)COC(C)=O + [H]", "bond_dissociation_enthalpy_kj_per_mol": 361}
{"substituent": "ethynyl", "molecule": "C#CCC(=O)CSC", "product": "C#CCC(=O)[CH]SC + [H]", "bond_dissociation_enthalpy_kj_per_mol": 350}
{"substituent": "methylthio", "molecule": "CSCC(=O)CSC", "product": "CS[CH]C(=O)CSC + [H]", "bond_dissociation_enthalpy_kj_per_mol": 354}
{"substituent": "phosphonooxy", "molecule": "CSCC(=O)COP(=O)(O)O", "product": "CS[CH]C(=O)COP(=O)(O)O + [H]", "bond_dissociation_enthalpy_kj_per_mol": 349}
{"substituent": "tert-butyl", "molecule": "CSCC(=O)CC(C)(C)C", "product": "CS[CH]C(=O)CC(C)(C)C + [H]", "bond_dissociation_enthalpy_kj_per_mol": 354}
{"substituent": "methoxycarbonyl", "molecule": "COC(=O)CC(=O)CSC", "product": "COC(=O)CC(=O)[CH]SC + [H]", "bond_dissociation_enthalpy_kj_per_mol": 354}
{"substituent": "hydroxy", "molecule": "CSCC(=O)CO", "product": "CS[CH]C(=O)CO + [H]", "bond_dissociation_enthalpy_kj_per_mol": 350}
{"substituent": "H", "molecule": "CSCC(C)=O", "product": "CS[CH]C(C)=O + [H]", "bond_dissociation_enthalpy_kj_per_mol": 355}
{"substituent": "phosphono", "molecule": "CSCC(=O)CP(=O)(O)O", "product": "CS[CH]C(=O)CP(=O)(O)O + [H]", "bond_dissociation_enthalpy_kj_per_mol": 353}
{"substituent": "aminomethyl", "molecule": "CSCC(=O)CCN", "product": "CS[CH]C(=O)CCN + [H]", "bond_dissociation_enthalpy_kj_per_mol": 354}
{"substituent": "ethyl", "molecule": "CCCC(=O)CSC", "product": "CCCC(=O)[CH]SC + [H]", "bond_dissociation_enthalpy_kj_per_mol": 358}
{"substituent": "carbamoyl", "molecule": "CSCC(=O)CC(N)=O", "product": "CS[CH]C(=O)CC(N)=O + [H]", "bond_dissociation_enthalpy_kj_per_mol": 349}
{"substituent": "acetyl", "molecule": "CSCC(=O)CC(C)=O", "product": "CS[CH]C(=O)CC(C)=O + [H]", "bond_dissociation_enthalpy_kj_per_mol": 352}
{"substituent": "acetamido", "molecule": "CSCC(=O)CNC(C)=O", "product": "CS[CH]C(=O)CNC(C)=O + [H]", "bond_dissociation_enthalpy_kj_per_mol": 353}
{"substituent": "nitroamino", "molecule": "CSCC(=O)CN[N+](=O)[O-]", "product": "CS[CH]C(=O)CN[N+](=O)[O-] + [H]", "bond_dissociation_enthalpy_kj_per_mol": 356}
{"substituent": "cyclopropyl", "molecule": "CSCC(=O)CC1CC1", "product": "CS[CH]C(=O)CC1CC1 + [H]", "bond_dissociation_enthalpy_kj_per_mol": 359}
{"substituent": "hydroxymethyl", "molecule": "CSCC(=O)CCO", "product": "CS[CH]C(=O)CCO + [H]", "bond_dissociation_enthalpy_kj_per_mol": 354}
{"substituent": "mercapto", "molecule": "CSCC(=O)CS", "product": "CS[CH]C(=O)CS + [H]", "bond_dissociation_enthalpy_kj_per_mol": 355}
{"substituent": "chloro", "molecule": "CSCC(=O)CCl", "product": "CS[CH]C(=O)CCl + [H]", "bond_dissociation_enthalpy_kj_per_mol": 357}
{"substituent": "propynyl", "molecule": "CC#CCC(=O)CSC", "product": "CC#CCC(=O)[CH]SC + [H]", "bond_dissociation_enthalpy_kj_per_mol": 351}

{"substituent": "2-thienyl", "molecule": "C=CCC(CO)c1cccs1", "product": "C=CC[CH]c1cccs1 + [CH2]O", "bond_dissociation_enthalpy_kj_per_mol": 305}
{"substituent": "trifluoromethoxy", "molecule": "C=CCC(CO)OC(F)(F)F", "product": "C=CC[CH]OC(F)(F)F + [CH2]O", "bond_dissociation_enthalpy_kj_per_mol": 366}
{"substituent": "bromo", "molecule": "C=CCC(Br)CO", "product": "C=CC[CH]Br + [CH2]O", "bond_dissociation_enthalpy_kj_per_mol": 367}
{"substituent": "methyl", "molecule": "C=CCC(C)CO", "product": "C=CC[CH]C + [CH2]O", "bond_dissociation_enthalpy_kj_per_mol": 360}
{"substituent": "hydroxy", "molecule": "C=CCC(O)CO", "product": "C=CC[CH]O + [CH2]O", "bond_dissociation_enthalpy_kj_per_mol": 356}
{"substituent": "hydroxymethyl", "molecule": "C=CCC(CO)CO", "product": "C=CC[CH]CO + [CH2]O", "bond_dissociation_enthalpy_kj_per_mol": 366}
{"substituent": "H", "molecule": "C=CCCCO", "product": "[CH2]CC=C + [CH2]O", "bond_dissociation_enthalpy_kj_per_mol": 364}

Oxime formation with NO:

{"substituent": "tert-butyl", "molecule": "CC(C)(C)CC(C=O)CN", "product": "CC(C)(C)CC(C=NO)CN + O", "reaction_enthalpy_kj_per_mol": -50}
{"substituent": "2-thienyl", "molecule": "NCC(C=O)Cc1cccs1", "product": "NCC(C=NO)Cc1cccs1 + O", "reaction_enthalpy_kj_per_mol": -50}
{"substituent": "H", "molecule": "CC(C=O)CN", "product": "CC(C=NO)CN + O", "reaction_enthalpy_kj_per_mol": -52}
{"substituent": "silyl", "molecule": "NCC(C=O)C[SiH3]", "product": "NCC(C=NO)C[SiH3] + O", "reaction_enthalpy_kj_per_mol": -49}
{"substituent": "carboxymethyl", "molecule": "NCC(C=O)CCC(=O)O", "product": "NCC(C=NO)CCC(=O)O + O", "reaction_enthalpy_kj_per_mol": -49}
{"substituent": "mercapto", "molecule": "NCC(C=O)CS", "product": "NCC(C=NO)CS + O", "reaction_enthalpy_kj_per_mol": -52}
{"substituent": "trifluoromethoxy", "molecule": "NCC(C=O)COC(F)(F)F", "product": "NCC(C=NO)COC(F)(F)F + O", "reaction_enthalpy_kj_per_mol": -55}
{"substituent": "cyclopropyl", "molecule": "NCC(C=O)CC1CC1", "product": "NCC(C=NO)CC1CC1 + O", "reaction_enthalpy_kj_per_mol": -50}